Computed positions (Å), relaxed molecules. Atoms in the order of the SMILES, hydrogens last

# COc1ccc(/C=N\OC(=O)CCC#N)cc1

atom x y z
C1 -2.384 -1.654 4.619
O2 -1.228 -2.340 4.168
C3 -0.670 -1.916 3.012
C4 -1.161 -0.866 2.238
C5 -0.516 -0.503 1.061
C6 0.630 -1.183 0.635
C7 1.400 -0.909 -0.575
N8 1.279 -0.070 -1.539
O9 0.144 0.756 -1.365
C10 -0.030 1.657 -2.374
O11 -0.991 2.368 -2.319
C12 0.985 1.677 -3.487
C13 0.689 2.810 -4.464
C14 1.002 4.121 -3.895
N15 1.289 5.146 -3.443
C16 1.107 -2.237 1.433
C17 0.474 -2.603 2.601
H18 -2.169 -0.601 4.801
H19 -2.668 -2.134 5.550
H20 -3.199 -1.743 3.899
H21 -2.042 -0.320 2.537
H22 -0.913 0.311 0.481
H23 2.272 -1.537 -0.724
H24 0.948 0.716 -3.999
H25 1.985 1.756 -3.070
H26 -0.361 2.802 -4.749
H27 1.289 2.685 -5.364
H28 1.994 -2.774 1.122
H29 0.843 -3.414 3.212

# C/N=C(\COc1ccccc1)[C@H]1CO1

atom x y z
C1 -2.126 1.416 -1.932
N2 -2.362 -0.013 -1.976
C3 -1.861 -0.773 -1.087
C4 -1.027 -0.330 0.092
O5 0.233 0.077 -0.419
C6 1.134 0.565 0.483
C7 0.905 0.645 1.854
C8 1.900 1.167 2.681
C9 3.107 1.603 2.156
C10 3.324 1.515 0.781
C11 2.347 1.000 -0.053
C12 -2.095 -2.231 -1.249
C13 -1.048 -3.199 -0.915
O14 -2.164 -3.009 -0.048
H15 -1.460 1.673 -2.755
H16 -3.072 1.923 -2.107
H17 -1.678 1.785 -1.007
H18 -1.516 0.498 0.611
H19 -0.914 -1.154 0.799
H20 -0.024 0.307 2.287
H21 1.719 1.227 3.744
H22 3.871 2.005 2.804
H23 4.260 1.851 0.358
H24 2.497 0.925 -1.121
H25 -2.826 -2.483 -2.007
H26 -0.099 -2.842 -0.534
H27 -1.027 -4.147 -1.437